**Conformers (calculated, gas phase, atoms numbered as in the SMILES, hydrogens last, ±0.004 eV)**

O=C=C(CCc1ccccc1)Cc1ccccc1

| conformer | shape | energy above the lowest (eV) |
| --- | --- | --- |
| 1 | C2-C3-C4-C5 -35°; C3-C4-C5-C6 -65°; C4-C5-C6-C7 105°; C2-C3-C12-C13 113°; C3-C12-C13-C14 115° | 0.000 |
| 2 | C2-C3-C4-C5 -95°; C3-C4-C5-C6 -60°; C4-C5-C6-C7 104°; C2-C3-C12-C13 -120°; C3-C12-C13-C14 56° | 0.005 |
| 3 | C2-C3-C4-C5 121°; C3-C4-C5-C6 172°; C4-C5-C6-C7 98°; C2-C3-C12-C13 128°; C3-C12-C13-C14 -60° | 0.025 |
| 4 | C2-C3-C4-C5 112°; C3-C4-C5-C6 -66°; C4-C5-C6-C7 -82°; C2-C3-C12-C13 126°; C3-C12-C13-C14 115° | 0.032 |
| 5 | C2-C3-C4-C5 118°; C3-C4-C5-C6 -60°; C4-C5-C6-C7 -68°; C2-C3-C12-C13 127°; C3-C12-C13-C14 124° | 0.033 |

O=C=C(CCc1ccccc1)OC(F)(F)F

| conformer | shape | energy above the lowest (eV) |
| --- | --- | --- |
| 1 | C2-C3-C4-C5 108°; C3-C4-C5-C6 -62°; C4-C5-C6-C7 -81°; C2-C3-O12-C13 92°; C3-O12-C13-F14 176° | 0.000 |
| 2 | C2-C3-C4-C5 114°; C3-C4-C5-C6 178°; C4-C5-C6-C7 -87°; C2-C3-O12-C13 90°; C3-O12-C13-F14 56° | 0.036 |
| 3 | C2-C3-C4-C5 -94°; C3-C4-C5-C6 64°; C4-C5-C6-C7 81°; C2-C3-O12-C13 80°; C3-O12-C13-F14 62° | 0.049 |

O=C=C(CCl)C(=O)O

| conformer | shape | energy above the lowest (eV) |
| --- | --- | --- |
| 1 | C2-C3-C4-Cl5 87°; C2-C3-C6-O7 179°; C3-C6-O8-H11 179° | 0.000 |
| 2 | C2-C3-C4-Cl5 94°; C2-C3-C6-O7 0°; C3-C6-O8-H11 180° | 0.061 |
| 3 | C2-C3-C4-Cl5 113°; C2-C3-C6-O7 13°; C3-C6-O8-H11 17° | 0.252 |
| 4 | C2-C3-C4-Cl5 -95°; C2-C3-C6-O7 -168°; C3-C6-O8-H11 12° | 0.342 |

O=C=C(CCl)C1CCC1

| conformer | shape | energy above the lowest (eV) |
| --- | --- | --- |
| 1 | C2-C3-C4-Cl5 -110°; C2-C3-C6-C7 -115° | 0.000 |
| 2 | C2-C3-C4-Cl5 96°; C2-C3-C6-C7 121° | 0.022 |
| 3 | C2-C3-C4-Cl5 105°; C2-C3-C6-C7 -94° | 0.063 |
| 4 | C2-C3-C4-Cl5 -101°; C2-C3-C6-C7 123° | 0.092 |